## Electron affinities of radicals, calculated (isolated molecules, 298.15 K, ±0.03 eV)

{"radical": "[CH2]S(=O)(=O)c1cnc(C(C)(C)C)cn1", "anion": "[CH2-]S(=O)(=O)c1cnc(C(C)(C)C)cn1", "electron_affinity_ev": 2.561}